## Isomers (calculated, isolated molecules, 298.15 K)

### C8H12F3NOS2 (±1 kJ/mol)

isomer: ΔH relative to the lowest isomer listed (kJ/mol)
CS[C@H]1C[C@H](C(N)=O)[C@@H](C(F)(F)F)CS1: 0.0
CS[C@H]1C[C@H](C(N)=O)[C@H](C(F)(F)F)CS1: 6.4
CS[C@H]1C[C@@H](C(N)=O)[C@H](C(F)(F)F)CS1: 7.6
CS[C@H]1C[C@@H](C(N)=O)[C@@H](C(F)(F)F)CS1: 22.9

### C17H20O (±1.2 kJ/mol)

C=C[C@H](C#CC)C[C@H](C=C)c1ccc(OC)cc1: 0.0
C=C[C@H](C#CC)C[C@@H](C=C)c1ccc(OC)cc1: 3.7

### C10H7NO3 (±3 kJ/mol)

NC(=O)c1ccc2cc(C=O)oc2c1: 0.0
N#CC(=O)CC(=O)Oc1ccccc1: 79.8
O=C(O)c1cc(-c2ccccc2)on1: 87.2
O=[N+]([O-])c1ccc(-c2ccco2)cc1: 311.3
O=[N+]([O-])c1cccc(-c2ccco2)c1: 312.6
C#Cc1cccc(C(=O)C[N+](=O)[O-])c1: 443.5

### C12H19N5O2 (±1.2 kJ/mol)

C[C@H]([C@H]1CC[C@H]2COC[C@H]2[C@@H]1C(N)=O)n1cnnn1: 0.0
C[C@H]([C@H]1CC[C@@H]2COC[C@@H]2[C@@H]1C(N)=O)n1cnnn1: 1.6
C[C@H]([C@H]1CC[C@@H]2COC[C@@H]2[C@H]1C(N)=O)n1cnnn1: 2.0
C[C@H]([C@H]1CC[C@H]2COC[C@H]2[C@H]1C(N)=O)n1cnnn1: 10.1

### C14H19N7O2 (±1.4 kJ/mol)

CN(C)[C@H]1Cc2ncn(CCCc3cncnn3)c2[C@@H]1[N+](=O)[O-]: 0.0
CN(C)[C@H]1Cc2ncn(CCCc3cncnn3)c2[C@H]1[N+](=O)[O-]: 1.8

### C9H13NO (±0.9 kJ/mol)

CC#C/C(CCC(C)=O)=N\C: 0.0
CC#C/C(CCC(C)=O)=N/C: 22.1

### C16H14N2 (±3 kJ/mol)

CN(c1ccccc1)c1ccc2ccccc2n1: 0.0
Cc1ccc(CC(=N)c2ccc(C#N)cc2)cc1: 39.0
N#Cc1ccc([C@H]2CC[C@@H]2c2ccncc2)cc1: 108.2

### C15H19NO5 (±1.3 kJ/mol)

COC(=O)[C@@]1(OCc2ccncc2)CC[C@@H](C(=O)O)CC1: 0.0
COC(=O)[C@@]1(OCc2ccncc2)CC[C@H](C(=O)O)CC1: 1.8